Computed forces (±0.00018 hartree/bohr), one bond to hydrogen stretched or pressed. Atoms in the order of the SMILES, hydrogens last

molecule                       bond     relaxed length (bohr)  length (bohr)  force on H, away from its neighbour (hartree/bohr)  energy above the relaxed shape (hartree)
CC(C)[C@H](O)/C=C\C(=O)C1CCC1  C13–H31  2.053                  2.670          -0.0872                                             0.0365
C=C(/C=C\C1CCC1)C(F)(F)F       C5–H17   2.059                  2.263          -0.0504                                             0.0057
NCCOCB(O)O                     C2–H11   2.061                  1.896          0.0717                                              0.0054
O=C[C@H](/C=C\OC(F)(F)F)CO     C11–H18  2.055                  1.891          0.0728                                              0.0055
O=C(C[SiH3])/N=C/[N+](=O)[O-]  C3–H10   2.060                  2.266          -0.0513                                             0.0058
CP(C)[C@H]1COOO1               C1–H11   2.058                  2.675          -0.0879                                             0.0366